## Reaction enthalpies from bond strengths (calculated, gas phase, 298.15 K, bond dissociation enthalpies in kJ/mol, machine-learned potential, ±2 kJ/mol)

CC(C#N)CCC=O + hydrogen chloride, Cl → CC(C#N)CCCl + formaldehyde, C=O
Broken: C-C in CC(C#N)CCC=O 354.6, Cl-H in hydrogen chloride, Cl 431.1
Formed: C-Cl in CC(C#N)CCCl 356.0, C-H in formaldehyde, C=O 368.5
ΔH = 785.7 - 724.5 = 61.2 kJ/mol